# Bond strengths, computed (gas phase, 298.15 K, ±2 kJ/mol)

## CC(C)N1CC(N(C)C)CC1=O

| bond | radicals formed | bond dissociation enthalpy (kJ/mol) |
| --- | --- | --- |
| C-H | [CH2]C(C)N1CC(N(C)C)CC1=O + hydrogen atom ([H]) | 426 |
| C-H | CC(C)N1CC(N(C)C)[CH]C1=O + hydrogen atom ([H]) | 407 |
| C-H | C[C](C)N1CC(N(C)C)CC1=O + hydrogen atom ([H]) | 396 |
| C-N | isopropyl radical (C[CH]C) + CN(C)C1C[N]C(=O)C1 | 394 |
| C-H | [CH2]N(C)C1CC(=O)N(C(C)C)C1 + hydrogen atom ([H]) | 394 |
| C-H | CC(C)N1[CH]C(N(C)C)CC1=O + hydrogen atom ([H]) | 386 |
| C-H | CC(C)N1C[C](N(C)C)CC1=O + hydrogen atom ([H]) | 382 |
| C-C | methyl radical ([CH3]) + C[CH]N1CC(N(C)C)CC1=O | 347 |
| C-N | C[N]C1CC(=O)N(C(C)C)C1 + methyl radical ([CH3]) | 330 |
| C-N | CC(C)N1C[CH]CC1=O + C[N]C | 328 |

## C#Cc1ccccc1Br

| bond | radicals formed | bond dissociation enthalpy (kJ/mol) |
| --- | --- | --- |
| C-C | [C]#C + Brc1[c]cccc1 | 585 |
| C-H | [C]#Cc1ccccc1Br + hydrogen atom ([H]) | 550 |
| C-H | C#Cc1ccc[c]c1Br + hydrogen atom ([H]) | 477 |
| C-H | C#Cc1[c]cccc1Br + hydrogen atom ([H]) | 477 |
| C-H | C#Cc1c[c]ccc1Br + hydrogen atom ([H]) | 475 |
| C-H | C#Cc1cc[c]cc1Br + hydrogen atom ([H]) | 473 |
| C-Br | C#Cc1[c]cccc1 + bromine atom ([Br]) | 344 |

## O=C(C=CCC1CC1)Cc1ccccc1

| bond | radicals formed | bond dissociation enthalpy (kJ/mol) |
| --- | --- | --- |
| C-H | O=C(C=CCC1CC1)Cc1cc[c]cc1 + hydrogen atom ([H]) | 473 |
| C-H | O=C(C=CCC1CC1)Cc1c[c]ccc1 + hydrogen atom ([H]) | 472 |
| C-H | O=C(C=CCC1CC1)Cc1[c]cccc1 + hydrogen atom ([H]) | 471 |
| C-H | O=C(C=CCC1[CH]C1)Cc1ccccc1 + hydrogen atom ([H]) | 455 |
| C-H | O=C(C=[C]CC1CC1)Cc1ccccc1 + hydrogen atom ([H]) | 453 |
| C-H | O=C([C]=CCC1CC1)Cc1ccccc1 + hydrogen atom ([H]) | 451 |
| C-H | O=C(C=CC[C]1CC1)Cc1ccccc1 + hydrogen atom ([H]) | 445 |
| C-C | [CH]=CC(=O)Cc1ccccc1 + [CH2]C1CC1 | 416 |
| C-C | O=[C]Cc1ccccc1 + [CH]=CCC1CC1 | 409 |
| C-C | [CH2]C(=O)C=CCC1CC1 + phenyl radical ([c]1ccccc1) | 405 |
| C-H | O=C([CH]c1ccccc1)C=CCC1CC1 + hydrogen atom ([H]) | 355 |
| C-C | [CH2]C=CC(=O)Cc1ccccc1 + [CH]1CC1 | 341 |
| C-H | O=C(C=C[CH]C1CC1)Cc1ccccc1 + hydrogen atom ([H]) | 336 |
| C-C | O=[C]C=CCC1CC1 + benzyl radical ([CH2]c1ccccc1) | 297 |